## Vibrations, calculated (isolated molecules, harmonic)

### C1C[C@H]2CC[C@H]2CNCO1, C8H15NO

Harmonic vibrations (cm^-1): 119, 128, 192, 222, 253, 288, 341, 376, 414, 489, 518, 614, 643, 702, 752, 779, 868, 888, 919, 954, 963, 983, 994, 1004, 1032, 1074, 1099, 1110, 1141, 1172, 1183, 1203, 1225, 1227, 1257, 1266, 1274, 1286, 1303, 1325, 1332, 1356, 1370, 1402, 1406, 1411, 1424, 1472, 1486, 1500, 1506, 1507, 1518, 1520, 2992, 3018, 3023, 3026, 3029, 3041, 3059, 3064, 3069, 3076, 3079, 3106, 3112, 3127, 3549
Zero-point energy: 143.2 kcal/mol
Entropy at 298.15 K (vibrations below 60 cm^-1 counted as 60): 382.9 J/(mol K)
Rotational constants (GHz): 2.283, 1.123, 0.856

### C1C[C@H]2CC[C@@H]2CNCO1, C8H15NO

Harmonic vibrations (cm^-1): 116, 137, 191, 207, 289, 295, 339, 349, 430, 462, 515, 622, 632, 670, 743, 822, 841, 898, 909, 944, 950, 963, 1002, 1006, 1058, 1078, 1102, 1116, 1134, 1156, 1191, 1202, 1215, 1238, 1255, 1261, 1266, 1290, 1290, 1306, 1340, 1358, 1374, 1388, 1406, 1416, 1427, 1485, 1488, 1490, 1504, 1510, 1515, 1518, 3004, 3017, 3020, 3026, 3030, 3051, 3054, 3056, 3064, 3070, 3083, 3105, 3111, 3123, 3568
Zero-point energy: 143.1 kcal/mol
Entropy at 298.15 K (vibrations below 60 cm^-1 counted as 60): 382.9 J/(mol K)
Rotational constants (GHz): 2.095, 1.205, 0.850